Geometry (computed, gas phase, Å, at the energy minimum)

26
C9H13F3O
H 1.89 -2.03 0.92
C 2.16 0.69 1.08
H 1.83 -1.35 -0.70
C -1.27 -0.23 -0.39
H -2.76 2.33 -0.25
C -0.02 0.60 -0.18
H -1.88 -2.14 -1.16
H 0.41 -0.22 1.76
H 0.29 -3.25 -0.53
C 1.25 -1.49 0.22
H -0.94 1.98 1.21
H -0.52 -2.53 0.85
O -2.10 0.60 -1.18
H -1.72 2.55 -1.66
C -0.64 1.95 0.16
H 0.49 0.67 -1.15
F 1.88 1.85 1.69
F 3.00 0.03 1.88
C -0.97 -1.56 -1.02
C -0.00 -2.30 -0.09
F 2.84 0.99 -0.04
C 0.91 -0.10 0.79
H 0.02 2.80 -0.03
H -0.52 -1.40 -2.00
H -1.74 -0.40 0.59
C -1.88 1.96 -0.76

Structure: FC(F)(F)[C@@H]1CCC[C@@H]2OCC[C@H]21

26
C9H13F3O
H -2.37 1.80 -0.79
C 1.07 0.59 1.70
H -0.37 1.24 3.22
F 2.50 -1.78 0.57
C -1.44 1.26 -1.00
H -0.58 -0.44 2.71
H -0.59 -1.97 -1.84
H -0.96 1.75 -1.84
C -1.71 -0.20 -1.34
C -0.31 0.56 2.37
O -1.25 0.95 1.37
C -0.40 -0.94 -1.55
H 1.57 1.54 1.91
H 0.16 -0.47 -2.36
F 2.48 -1.10 -1.47
H -2.28 -0.67 -0.54
C 0.73 0.52 0.21
H -2.32 -0.26 -2.25
H -0.23 2.43 0.33
C 1.73 -1.68 -0.53
C -0.53 1.38 0.21
H 1.72 -0.21 2.05
C 0.45 -0.91 -0.28
F 1.49 -2.93 -0.94
H -0.08 -1.47 0.50
H 1.50 0.97 -0.41

Structure: FC(F)(F)[C@@H]1CCC[C@H]2OCC[C@@H]12

26
C9H13F3O
C -0.97 -0.81 1.86
C 0.39 -0.73 -1.83
H 0.04 0.04 -2.52
F -2.08 -1.50 2.18
H 0.56 2.49 1.42
F 0.01 -1.71 1.73
H -2.61 -1.39 -0.19
C 1.02 -0.07 -0.64
H -0.36 1.51 -0.62
F -0.67 -0.06 2.93
C 0.03 0.80 0.12
H 1.27 0.95 1.88
H -2.24 -0.02 -1.22
H -0.39 -2.39 -0.71
C -1.20 0.04 0.63
C -1.80 -0.76 -0.54
O 2.05 0.85 -0.98
H 2.15 2.80 -0.35
H -1.95 0.77 0.96
H 3.12 1.65 0.60
C 2.17 1.80 0.09
H 1.43 -0.84 0.03
H -1.29 -2.05 -2.17
C 0.97 1.56 1.04
H 1.12 -1.35 -2.36
C -0.78 -1.58 -1.33

Structure: FC(F)(F)[C@@H]1CCC[C@H]2OCC[C@H]12

25
C9H11N3O2
C -1.22 -2.32 2.14
O 2.55 3.73 -2.58
H 0.35 -1.30 -1.25
H -1.67 -3.30 2.00
H 1.05 3.57 -0.73
H -2.37 -1.16 -0.79
H -0.46 2.34 0.83
C -0.16 0.44 -0.12
N -1.04 -1.73 0.81
C -2.23 -1.08 0.28
H -1.91 -1.71 2.74
H -1.26 0.22 1.75
H 1.86 -0.06 -2.82
N 0.01 -2.46 2.88
H 0.43 -1.56 3.05
C 0.50 -0.24 -1.15
C 0.04 1.81 0.03
C 1.34 0.44 -2.02
C -1.08 -0.27 0.79
C 1.51 1.81 -1.84
H 0.67 -3.01 2.34
O 2.95 1.89 -3.64
C 0.88 2.51 -0.83
H -3.13 -1.10 0.88
N 2.40 2.53 -2.76

Structure: NC[N@@]1C[C@@H]1c1ccc([N+](=O)[O-])cc1

24
C10H11NO2
H 0.60 -0.11 2.36
O 1.18 1.64 -1.16
C -2.38 -2.04 -1.67
C 0.14 0.08 0.26
H 3.43 2.69 -0.06
H 2.10 3.78 0.25
C -1.52 -1.47 -0.58
H -0.52 0.06 -1.75
C -0.88 -1.53 1.74
C 0.01 -0.48 1.53
C 1.07 1.22 -0.02
C 1.85 1.82 1.12
H -2.36 -2.82 0.84
H -1.11 -1.37 -3.16
H -0.98 -1.96 2.73
C 2.71 2.99 0.69
C -0.62 -0.42 -0.79
H -2.54 -2.18 -3.67
H 1.14 2.12 1.89
N -2.03 -1.72 -2.94
H 2.46 1.03 1.57
H 3.25 3.41 1.54
C -1.65 -2.02 0.69
O -3.35 -2.72 -1.41

Structure: CCC(=O)c1cccc(C(N)=O)c1

24
C7H13O2PS
H 0.29 -2.68 -0.46
H 2.40 0.59 0.52
C 0.44 1.30 -2.56
C 0.45 -0.66 -1.04
C -0.23 1.15 1.53
H -0.10 2.20 -2.91
H 0.02 1.77 2.40
H 1.49 -0.81 -1.30
S -1.95 -1.85 -0.22
H -1.16 0.76 -1.27
H -1.31 1.06 1.45
H -2.79 -2.60 1.84
C 2.21 1.62 0.21
H 2.62 2.29 0.96
H 2.72 1.81 -0.73
P 0.42 1.98 0.03
H 0.21 0.16 1.67
O -2.56 -0.50 -0.15
O 1.40 0.87 -3.17
C -1.78 -2.43 1.47
C -0.21 -1.72 -0.56
H -1.22 -3.37 1.48
H -1.28 -1.67 2.06
C -0.07 0.71 -1.28

Structure: CP(C)[C@@H](C=O)/C=C\[S@@](C)=O